Vibrations, computed (isolated molecules, harmonic)

**COC(=O)[C@H]1CCCC[C@@H]1C, C9H16O2**

Vibrational wavenumbers, cm⁻¹: 20, 87, 117, 159, 161, 216, 221, 245, 269, 329, 334, 376, 426, 435, 478, 537, 731, 765, 798, 840, 865, 888, 917, 932, 984, 989, 1012, 1051, 1071, 1090, 1110, 1129, 1171, 1182, 1186, 1210, 1227, 1248, 1284, 1288, 1321, 1344, 1358, 1371, 1379, 1390, 1398, 1411, 1415, 1478, 1488, 1492, 1496, 1496, 1503, 1508, 1508, 1511, 1787, 3005, 3020, 3025, 3026, 3029, 3031, 3047, 3064, 3067, 3077, 3078, 3085, 3101, 3114, 3146, 3178
Zero-point energy: 634.8 kJ/mol
Entropy at 298.15 K (vibrations below 60 cm^-1 counted as 60): 436.7 J/(mol K)
Rotational constants (GHz): 1.937, 0.722, 0.598

**FC(F)/C=C/C=C/Cl, C5H5ClF2**

Vibrational wavenumbers, cm⁻¹: 52, 95, 98, 171, 251, 292, 304, 476, 479, 526, 619, 799, 867, 869, 946, 1003, 1079, 1086, 1168, 1181, 1223, 1299, 1317, 1328, 1372, 1425, 1643, 1714, 3100, 3151, 3184, 3186, 3209
Zero-point energy: 236.3 kJ/mol
Entropy at 298.15 K (vibrations below 60 cm^-1 counted as 60): 387.3 J/(mol K)
Rotational constants (GHz): 7.818, 0.437, 0.427

**FC(F)/C=C\C=C/Cl, C5H5ClF2**

Vibrational wavenumbers, cm⁻¹: 28, 42, 131, 175, 227, 380, 418, 472, 559, 586, 707, 738, 775, 812, 939, 1005, 1012, 1088, 1128, 1156, 1238, 1273, 1346, 1371, 1400, 1464, 1627, 1707, 3126, 3184, 3192, 3201, 3233
Zero-point energy: 237.7 kJ/mol
Entropy at 298.15 K (vibrations below 60 cm^-1 counted as 60): 384.0 J/(mol K)
Rotational constants (GHz): 5.507, 0.549, 0.548

**FC(F)/C=C\C=C\Cl, C5H5ClF2**

Vibrational wavenumbers, cm⁻¹: 26, 95, 119, 150, 257, 306, 355, 454, 536, 541, 655, 771, 838, 876, 945, 1008, 1016, 1088, 1138, 1166, 1248, 1269, 1326, 1371, 1385, 1464, 1633, 1707, 3127, 3163, 3197, 3202, 3209
Zero-point energy: 237.1 kJ/mol
Entropy at 298.15 K (vibrations below 60 cm^-1 counted as 60): 385.5 J/(mol K)
Rotational constants (GHz): 4.474, 0.531, 0.518

**C#CCCC(=S)OC[SiH3], C6H10OSSi**

Vibrational wavenumbers, cm⁻¹: 29, 54, 72, 100, 126, 155, 223, 294, 302, 332, 381, 501, 510, 524, 619, 646, 651, 657, 704, 752, 840, 872, 924, 930, 954, 965, 980, 1021, 1068, 1167, 1235, 1249, 1264, 1304, 1341, 1372, 1379, 1462, 1480, 1484, 2177, 2253, 2261, 2296, 3057, 3062, 3073, 3103, 3127, 3136, 3462
Zero-point energy: 370.4 kJ/mol
Entropy at 298.15 K (vibrations below 60 cm^-1 counted as 60): 442.9 J/(mol K)
Rotational constants (GHz): 1.326, 0.968, 0.690